Calculated reaction energies (gas phase, 298.15 K, machine-learned potential, ±0.04 eV)

reaction	type	ΔH (eV)	ΔG (eV)
C=CC(CC)OCC=COc1ccccc1 + 1,3-butadiene, C=CC=C -> CCC(OCC=COc1ccccc1)C1CC=CCC1	Diels-Alder reaction with 1,3-butadiene	-1.688	-1.005